Computed torsional energies of CP(C)CO[SiH3] (gas phase, the rest relaxed at each angle, atoms numbered as in the SMILES, hydrogens last, machine-learned potential, ±0.1 kcal/mol)

P2-C4-O5-Si6 angle (degrees),relative energy (kcal/mol)
0,5.6
60,2.6
120,0.4
180,0.0
240,0.4
300,2.6